# Calculated bond strengths (gas phase, 298.15 K, from a machine-learned potential, ±2 kJ/mol)

## CSSCS(C)(=O)=O

| bond | radicals formed | bond dissociation enthalpy (kJ/mol) |
| --- | --- | --- |
| C-H | [CH2]S(=O)(=O)CSSC + [H] | 438.9 |
| C-H | [CH2]SSCS(C)(=O)=O + [H] | 403.6 |
| C-H | CSS[CH]S(C)(=O)=O + [H] | 393.2 |
| C-S | CSSC[S](=O)=O + [CH3] | 302.5 |
| S-S | C[S] + CS(=O)(=O)C[S] | 277.0 |
| C-S | [CH2]SSC + C[S](=O)=O | 273.3 |
| C-S | [CH3] + CS(=O)(=O)CS[S] | 257.4 |
| C-S | CS[S] + [CH2]S(C)(=O)=O | 254.7 |

## CSSCS(C)=O

| bond | radicals formed | bond dissociation enthalpy (kJ/mol) |
| --- | --- | --- |
| C-H | [CH2]S(=O)CSSC + [H] | 425.7 |
| C-H | [CH2]SSCS(C)=O + [H] | 403.2 |
| C-H | CSS[CH]S(C)=O + [H] | 397.9 |
| S-S | C[S] + CS(=O)C[S] | 276.2 |
| C-S | [CH3] + CS(=O)CS[S] | 259.4 |
| C-S | CS[S] + [CH2]S(C)=O | 248.5 |
| C-S | CSSC[S]=O + [CH3] | 233.5 |
| C-S | [CH2]SSC + C[S]=O | 205.0 |

## CSSC[N+](=O)[O-]

| bond | radicals formed | bond dissociation enthalpy (kJ/mol) |
| --- | --- | --- |
| C-H | [CH2]SSC[N+](=O)[O-] + [H] | 404.9 |
| C-H | CSS[CH][N+](=O)[O-] + [H] | 380.8 |
| S-S | C[S] + O=[N+]([O-])C[S] | 276.1 |
| C-S | [CH3] + O=[N+]([O-])CS[S] | 263.5 |
| C-S | CS[S] + [CH2][N+](=O)[O-] | 237.1 |
| C-N | [CH2]SSC + O=[N+][O-] | 221.6 |

## CSSCc1ccc(C#N)cc1

| bond | radicals formed | bond dissociation enthalpy (kJ/mol) |
| --- | --- | --- |
| C-C | CSSCc1cc[c]cc1 + [C]#N | 560.0 |
| C-H | CSSCc1c[c]c(C#N)cc1 + [H] | 479.1 |
| C-H | CSSCc1[c]cc(C#N)cc1 + [H] | 475.9 |
| C-C | [CH2]SSC + N#Cc1cc[c]cc1 | 415.6 |
| C-H | [CH2]SSCc1ccc(C#N)cc1 + [H] | 402.6 |
| C-H | CSS[CH]c1ccc(C#N)cc1 + [H] | 357.3 |
| S-S | C[S] + N#Cc1ccc(C[S])cc1 | 281.0 |
| C-S | [CH3] + N#Cc1ccc(CS[S])cc1 | 252.9 |
| C-S | CS[S] + [CH2]c1ccc(C#N)cc1 | 198.9 |

## CSSCc1ccc(C(F)(F)F)cc1

| bond | radicals formed | bond dissociation enthalpy (kJ/mol) |
| --- | --- | --- |
| C-F | CSSCc1ccc([C](F)F)cc1 + [F] | 497.9 |
| C-H | CSSCc1c[c]c(C(F)(F)F)cc1 + [H] | 477.6 |
| C-H | CSSCc1[c]cc(C(F)(F)F)cc1 + [H] | 475.6 |
| C-C | CSSCc1cc[c]cc1 + F[C](F)F | 463.2 |
| C-C | [CH2]SSC + FC(F)(F)c1cc[c]cc1 | 415.4 |
| C-H | [CH2]SSCc1ccc(C(F)(F)F)cc1 + [H] | 402.6 |
| C-H | CSS[CH]c1ccc(C(F)(F)F)cc1 + [H] | 360.6 |
| S-S | C[S] + FC(F)(F)c1ccc(C[S])cc1 | 281.2 |
| C-S | [CH3] + FC(F)(F)c1ccc(CS[S])cc1 | 252.9 |
| C-S | CS[S] + [CH2]c1ccc(C(F)(F)F)cc1 | 202.3 |

## CSSCc1ccccc1

| bond | radicals formed | bond dissociation enthalpy (kJ/mol) |
| --- | --- | --- |
| C-H | CSSCc1[c]cccc1 + [H] | 472.9 |
| C-H | CSSCc1cc[c]cc1 + [H] | 472.5 |
| C-H | CSSCc1c[c]ccc1 + [H] | 471.4 |
| C-C | [CH2]SSC + [c]1ccccc1 | 413.8 |
| C-H | [CH2]SSCc1ccccc1 + [H] | 402.4 |
| C-H | CSS[CH]c1ccccc1 + [H] | 361.9 |
| S-S | C[S] + [S]Cc1ccccc1 | 281.1 |
| C-S | [CH3] + [S]SCc1ccccc1 | 252.0 |
| C-S | CS[S] + [CH2]c1ccccc1 | 203.4 |

## CSSCc1cccs1

| bond | radicals formed | bond dissociation enthalpy (kJ/mol) |
| --- | --- | --- |
| C-H | CSSCc1cc[c]s1 + [H] | 492.0 |
| C-H | CSSCc1[c]ccs1 + [H] | 485.1 |
| C-H | CSSCc1c[c]cs1 + [H] | 483.3 |
| C-C | [CH2]SSC + [c]1cccs1 | 434.4 |
| C-H | [CH2]SSCc1cccs1 + [H] | 402.7 |
| C-H | CSS[CH]c1cccs1 + [H] | 356.9 |
| S-S | C[S] + [S]Cc1cccs1 | 283.8 |
| C-S | [CH3] + [S]SCc1cccs1 | 252.9 |
| C-S | CS[S] + [CH2]c1cccs1 | 191.4 |

## CSSCc1ccncc1

| bond | radicals formed | bond dissociation enthalpy (kJ/mol) |
| --- | --- | --- |
| C-H | CSSCc1[c]cncc1 + [H] | 475.2 |
| C-H | CSSCc1c[c]ncc1 + [H] | 449.0 |
| C-C | [CH2]SSC + [c]1ccncc1 | 411.0 |
| C-H | [CH2]SSCc1ccncc1 + [H] | 402.6 |
| C-H | CSS[CH]c1ccncc1 + [H] | 361.2 |
| S-S | C[S] + [S]Cc1ccncc1 | 280.6 |
| C-S | [CH3] + [S]SCc1ccncc1 | 252.8 |
| C-S | CS[S] + [CH2]c1ccncc1 | 204.6 |